Heats of reaction, computed (gas phase, 298.15 K, ±2 kJ/mol):

| reaction | heat of reaction (kJ/mol) | Gibbs energy of reaction (kJ/mol) |
| --- | --- | --- |
| NCN=CCCBr = C=CC=NCN + Br | 55 | 12 |
| NCN=CCCCl = C=CC=NCN + Cl | 51 | 8 |